# Calculated geometry and vibrations (isolated molecules, Å, at the energy minimum)

## FC(F)[C@]12CCC[C@H]1N[C@H](OC(F)(F)F)C[C@H]2Cl, C10H13ClF5NO

Vibrational wavenumbers, cm⁻¹: 22, 42, 59, 70, 78, 96, 150, 174, 187, 199, 233, 252, 303, 336, 364, 386, 407, 430, 449, 482, 536, 556, 579, 612, 626, 658, 679, 699, 732, 752, 770, 798, 842, 858, 897, 924, 940, 970, 983, 984, 1016, 1019, 1078, 1087, 1123, 1133, 1146, 1152, 1173, 1187, 1208, 1222, 1251, 1256, 1269, 1277, 1293, 1310, 1317, 1325, 1348, 1361, 1367, 1374, 1395, 1400, 1408, 1426, 1430, 1481, 1492, 1499, 1514, 1530, 3050, 3066, 3072, 3081, 3083, 3110, 3111, 3113, 3115, 3126, 3139, 3141, 3566
Zero-point energy: 149.8 kcal/mol
Entropy at 298.15 K (vibrations below 60 cm^-1 counted as 60): 540.1 J/(mol K)
Rotational constants (GHz): 0.571, 0.258, 0.232

31
FC(F)[C@]12CCC[C@H]1N[C@H](OC(F)(F)F)C[C@H]2Cl C10H13ClF5NO
C 1.397 -1.617 -0.455
H 1.460 -3.180 1.077
H -0.671 -2.219 -2.312
C -0.405 -0.478 0.703
F -2.858 3.415 0.547
C 1.379 -2.097 1.014
H 0.163 -1.253 2.643
H -0.692 -2.403 1.626
C -1.597 3.160 0.845
F -0.926 4.321 0.852
H 1.554 -2.435 -1.156
C 0.039 -0.934 -0.707
F -2.203 -1.453 -1.303
C 0.074 0.250 -1.681
C -0.936 -1.950 -1.291
F -0.975 -3.097 -0.561
N 0.353 0.716 1.086
H 0.138 0.969 2.040
F -1.554 2.702 2.111
H 0.704 2.291 -1.834
Cl 0.830 -0.225 -3.246
H -0.945 0.533 -1.934
H -1.483 -0.303 0.740
C 0.049 -1.610 1.619
O -1.108 2.290 -0.036
C 0.815 1.457 -1.144
C 0.275 1.827 0.218
H 2.223 -1.673 1.552
H 1.875 1.233 -1.039
H 0.822 2.665 0.646
H 2.202 -0.904 -0.618

## FC(F)[C@]12CCC[C@H]1N[C@@H](OC(F)(F)F)C[C@H]2Cl, C10H13ClF5NO

Vibrational wavenumbers, cm⁻¹: 32, 48, 60, 85, 108, 143, 151, 166, 187, 190, 215, 267, 309, 327, 333, 397, 428, 440, 458, 496, 515, 532, 563, 572, 587, 618, 665, 668, 683, 720, 732, 797, 860, 868, 877, 937, 942, 965, 975, 999, 1023, 1056, 1083, 1084, 1114, 1130, 1141, 1147, 1170, 1187, 1209, 1230, 1237, 1248, 1269, 1276, 1287, 1321, 1325, 1339, 1342, 1352, 1356, 1374, 1394, 1398, 1422, 1426, 1441, 1490, 1500, 1506, 1520, 1523, 3061, 3064, 3066, 3079, 3081, 3100, 3102, 3108, 3114, 3117, 3126, 3138, 3615
Zero-point energy: 149.5 kcal/mol
Entropy at 298.15 K (vibrations below 60 cm^-1 counted as 60): 535.8 J/(mol K)
Rotational constants (GHz): 0.637, 0.230, 0.209

31
FC(F)[C@]12CCC[C@H]1N[C@@H](OC(F)(F)F)C[C@H]2Cl C10H13ClF5NO
H 0.070 -1.699 0.794
F -3.397 -2.016 2.346
H 0.087 0.502 1.875
H -2.066 -0.417 -1.172
H 2.433 -2.300 0.482
F 0.689 1.759 -2.683
C 1.962 -1.631 -0.235
H -0.805 2.011 1.883
H 2.107 0.002 1.171
C 0.006 -0.451 -0.975
H 2.426 1.970 -1.737
O -1.971 -0.603 1.544
F -4.049 0.016 2.046
H -2.520 1.130 0.564
C -1.637 0.495 0.598
C -3.254 -0.954 1.571
H 2.355 -1.864 -1.224
H 3.205 0.187 -0.180
H 0.041 -0.647 -2.047
N -1.320 0.074 -0.707
H -0.087 2.406 -0.498
C -0.452 1.206 1.243
C 0.442 -1.723 -0.230
Cl 1.727 2.788 0.914
C 0.468 1.749 0.166
C 2.210 -0.158 0.097
C 1.673 1.205 -1.923
H 0.050 -2.622 -0.703
C 1.103 0.616 -0.648
F -3.738 -1.262 0.352
F 2.243 0.229 -2.684